## Conformers, calculated (gas phase, atoms numbered as in the SMILES, hydrogens last, from a machine-learned potential, ±0.1 kcal/mol)

### C=C(/C=C\c1ccc(F)cc1)CC(=O)O

conformer: shape | relative energy (kcal/mol)
1: C1-C2-C3-C4 44°; C3-C4-C5-C6 -139°; C1-C2-C12-C13 -114°; C2-C12-C13-O14 17°; C12-C13-O15-H26 -178° | 0.00
2: C1-C2-C3-C4 -175°; C3-C4-C5-C6 67°; C1-C2-C12-C13 -118°; C2-C12-C13-O14 17°; C12-C13-O15-H26 -179° | 0.00
3: C1-C2-C3-C4 -147°; C3-C4-C5-C6 -136°; C1-C2-C12-C13 -124°; C2-C12-C13-O14 -127°; C12-C13-O15-H26 180° | 1.18
4: C1-C2-C3-C4 -51°; C3-C4-C5-C6 -41°; C1-C2-C12-C13 -115°; C2-C12-C13-O14 4°; C12-C13-O15-H26 -179° | 1.27

### C=C(/C=C/c1ccc(F)cc1)CCO

1: C1-C2-C3-C4 179°; C3-C4-C5-C6 -173°; C1-C2-C12-C13 98°; C2-C12-C13-O14 -64°; C12-C13-O14-H27 52° | 0.00
2: C1-C2-C3-C4 -180°; C3-C4-C5-C6 171°; C1-C2-C12-C13 -92°; C2-C12-C13-O14 -67°; C12-C13-O14-H27 60° | 0.80
3: C1-C2-C3-C4 -178°; C3-C4-C5-C6 -2°; C1-C2-C12-C13 -13°; C2-C12-C13-O14 -67°; C12-C13-O14-H27 53° | 1.18
4: C1-C2-C3-C4 -178°; C3-C4-C5-C6 178°; C1-C2-C12-C13 -101°; C2-C12-C13-O14 -175°; C12-C13-O14-H27 -178° | 1.28
5: C1-C2-C3-C4 -179°; C3-C4-C5-C6 172°; C1-C2-C12-C13 -100°; C2-C12-C13-O14 -175°; C12-C13-O14-H27 -64° | 1.34

### C=C(/C=C/c1ccc(F)cc1)CN

1: C1-C2-C3-C4 180°; C3-C4-C5-C6 -6°; C1-C2-C12-N13 0°; C2-C12-N13-H24 59° | 0.00
2: C1-C2-C3-C4 -175°; C3-C4-C5-C6 6°; C1-C2-C12-N13 -107°; C2-C12-N13-H24 61° | 0.14
3: C1-C2-C3-C4 -173°; C3-C4-C5-C6 16°; C1-C2-C12-N13 -107°; C2-C12-N13-H24 -57° | 1.51
4: C1-C2-C3-C4 -31°; C3-C4-C5-C6 -12°; C1-C2-C12-N13 -117°; C2-C12-N13-H24 -173° | 2.11
5: C1-C2-C3-C4 -35°; C3-C4-C5-C6 -14°; C1-C2-C12-N13 -1°; C2-C12-N13-H24 61° | 2.38

### C=C(/C=C/c1ccc(F)cc1)Cc1ccccc1

1: C1-C2-C3-C4 178°; C3-C4-C5-C6 -11°; C1-C2-C12-C13 -111°; C2-C12-C13-C14 -142° | 0.00
2: C1-C2-C3-C4 179°; C3-C4-C5-C6 164°; C1-C2-C12-C13 -113°; C2-C12-C13-C14 38° | 0.00
3: C1-C2-C3-C4 180°; C3-C4-C5-C6 4°; C1-C2-C12-C13 -1°; C2-C12-C13-C14 90° | 0.27
4: C1-C2-C3-C4 -33°; C3-C4-C5-C6 -11°; C1-C2-C12-C13 123°; C2-C12-C13-C14 137° | 2.91

### C=C(/C=C\c1ccc(F)cc1)Cc1ccccc1

1: C1-C2-C3-C4 -176°; C3-C4-C5-C6 -122°; C1-C2-C12-C13 -119°; C2-C12-C13-C14 -156° | 0.00
2: C1-C2-C3-C4 -53°; C3-C4-C5-C6 -44°; C1-C2-C12-C13 105°; C2-C12-C13-C14 88° | 0.64
3: C1-C2-C3-C4 -172°; C3-C4-C5-C6 -120°; C1-C2-C12-C13 -11°; C2-C12-C13-C14 -83° | 1.92

### C=C(/C=C/c1ccc(F)cc1)NC(C)=O

1: C1-C2-C3-C4 -172°; C3-C4-C5-C6 -178°; C1-C2-N12-C13 5°; C2-N12-C13-C14 -175° | 0.00
2: C1-C2-C3-C4 -39°; C3-C4-C5-C6 164°; C1-C2-N12-C13 -7°; C2-N12-C13-C14 180° | 1.70
3: C1-C2-C3-C4 -38°; C3-C4-C5-C6 163°; C1-C2-N12-C13 -7°; C2-N12-C13-C14 178° | 1.73
4: C1-C2-C3-C4 35°; C3-C4-C5-C6 161°; C1-C2-N12-C13 -157°; C2-N12-C13-C14 178° | 2.19